## Effects of one substituent, computed (gas phase, 298.15 K, ±0.5 kcal/mol)

### Bond dissociation enthalpy

substituent: molecule, product, bond dissociation enthalpy (kcal/mol)
- formyl: O=CCNCC(=O)O, O=C[CH]NCC(=O)O + [H], 74.7
- vinyl: C=CCNCC(=O)O, C=C[CH]NCC(=O)O + [H], 79.6
- carboxy: O=C(O)CNCC(=O)O, O=C(O)[CH]NCC(=O)O + [H], 80.8
- methoxycarbonyl: COC(=O)CNCC(=O)O, COC(=O)[CH]NCC(=O)O + [H], 81.6
- ethynyl: C#CCNCC(=O)O, C#C[CH]NCC(=O)O + [H], 82.7
- cyano: N#CCNCC(=O)O, N#C[CH]NCC(=O)O + [H], 83.6
- nitro: O=C(O)CNC[N+](=O)[O-], O=C(O)CN[CH][N+](=O)[O-] + [H], 86.3
- methylsulfonyl: CS(=O)(=O)CNCC(=O)O, CS(=O)(=O)[CH]NCC(=O)O + [H], 91.0
- mercapto: O=C(O)CNCS, O=C(O)CN[CH]S + [H], 91.3
- trifluoromethyl: O=C(O)CNCC(F)(F)F, O=C(O)CN[CH]C(F)(F)F + [H], 92.0
- aminomethyl: NCCNCC(=O)O, NC[CH]NCC(=O)O + [H], 92.4
- isopropyl: CC(C)CNCC(=O)O, CC(C)[CH]NCC(=O)O + [H], 92.5
- ethyl: CCCNCC(=O)O, CC[CH]NCC(=O)O + [H], 92.6
- methyl: CCNCC(=O)O, C[CH]NCC(=O)O + [H], 92.7
- tert-butyl: CC(C)(C)CNCC(=O)O, CC(C)(C)[CH]NCC(=O)O + [H], 93.0
- methoxy: COCNCC(=O)O, CO[CH]NCC(=O)O + [H], 94.2
- hydroxy: O=C(O)CNCO, O=C(O)CN[CH]O + [H], 95.5
- chloro: O=C(O)CNCCl, O=C(O)CN[CH]Cl + [H], 96.0
- bromo: O=C(O)CNCBr, O=C(O)CN[CH]Br + [H], 97.0
- acetoxy: CC(=O)OCNCC(=O)O, CC(=O)O[CH]NCC(=O)O + [H], 98.6

- bromo: N#CCC(=O)CBr, [CH2]C#N + O=[C]CBr, 73.6
- tert-butyl: CC(C)(C)CC(=O)CC#N, CC(C)(C)C[C]=O + [CH2]C#N, 73.9
- chloro: N#CCC(=O)CCl, [CH2]C#N + O=[C]CCl, 73.9
- amino: N#CCC(=O)CN, [CH2]C#N + NC[C]=O, 74.1
- nitro: N#CCC(=O)C[N+](=O)[O-], [CH2]C#N + O=[C]C[N+](=O)[O-], 74.5
- fluoro: N#CCC(=O)CF, [CH2]C#N + O=[C]CF, 74.8
- allyl: C=CCCC(=O)CC#N, C=CCC[C]=O + [CH2]C#N, 74.9
- ethyl: CCCC(=O)CC#N, CCC[C]=O + [CH2]C#N, 74.9
- vinyl: C=CCC(=O)CC#N, C=CC[C]=O + [CH2]C#N, 75.1
- benzyl: N#CCC(=O)CCc1ccccc1, [CH2]C#N + O=[C]CCc1ccccc1, 75.2
- cyano: N#CCC(=O)CC#N, [CH2]C#N + N#CC[C]=O, 75.3
- acetoxy: CC(=O)OCC(=O)CC#N, CC(=O)OC[C]=O + [CH2]C#N, 75.4
- hydroxymethyl: N#CCC(=O)CCO, [CH2]C#N + O=[C]CCO, 75.5
- ethynyl: C#CCC(=O)CC#N, C#CC[C]=O + [CH2]C#N, 75.5
- 4-(trifluoromethyl)phenyl: N#CCC(=O)Cc1ccc(C(F)(F)F)cc1, [CH2]C#N + O=[C]Cc1ccc(C(F)(F)F)cc1, 75.9
- formyl: N#CCC(=O)CC=O, [CH2]C#N + O=[C]CC=O, 76.0
- hydroxy: N#CCC(=O)CO, [CH2]C#N + O=[C]CO, 76.3
- carboxy: N#CCC(=O)CC(=O)O, [CH2]C#N + O=[C]CC(=O)O, 76.6
- methoxycarbonyl: COC(=O)CC(=O)CC#N, COC(=O)C[C]=O + [CH2]C#N, 76.7
- methylsulfonyl: CS(=O)(=O)CC(=O)CC#N, CS(=O)(=O)C[C]=O + [CH2]C#N, 77.1

### Proton affinity

substituent: molecule, product, proton affinity (kcal/mol)
- fluoro: CON1CCN(F)CC1, CO[NH+]1CCN(F)CC1, 214.4
- carboxy: CON1CCN(C(=O)O)CC1, CO[NH+]1CCN(C(=O)O)CC1, 215.3
- chloro: CON1CCN(Cl)CC1, CO[NH+]1CCN(Cl)CC1, 215.3
- bromo: CON1CCN(Br)CC1, CO[NH+]1CCN(Br)CC1, 215.6
- acetyl: CON1CCN(C(C)=O)CC1, CO[NH+]1CCN(C(C)=O)CC1, 216.0
- ethynyl: C#CN1CCN(OC)CC1, C#CN1CC[NH+](OC)CC1, 216.3
- mercapto: CON1CCN(S)CC1, CO[NH+]1CCN(S)CC1, 216.9
- acetoxy: CON1CCN(OC(C)=O)CC1, CO[NH+]1CCN(OC(C)=O)CC1, 218.5
- vinyl: C=CN1CCN(OC)CC1, C=CN1CC[NH+](OC)CC1, 219.0
- methylthio: CON1CCN(SC)CC1, CO[NH+]1CCN(SC)CC1, 219.0
- hydroxy: CON1CCN(O)CC1, CO[NH+]1CCN(O)CC1, 219.7
- amino: CON1CCN(N)CC1, CO[NH+]1CCN(N)CC1, 220.0
- phenyl: CON1CCN(c2ccccc2)CC1, CO[NH+]1CCN(c2ccccc2)CC1, 220.9
- H: CON1CCNCC1, CO[NH+]1CCNCC1, 221.7
- methyl: CON1CCN(C)CC1, CO[NH+]1CCN(C)CC1, 221.8
- dimethylamino: CON1CCN(N(C)C)CC1, CO[NH+]1CCN(N(C)C)CC1, 222.3
- ethyl: CCN1CCN(OC)CC1, CCN1CC[NH+](OC)CC1, 222.6
- benzyl: CON1CCN(Cc2ccccc2)CC1, CO[NH+]1CCN(Cc2ccccc2)CC1, 223.1
- isopropyl: CON1CCN(C(C)C)CC1, CO[NH+]1CCN(C(C)C)CC1, 223.8
- tert-butyl: CON1CCN(C(C)(C)C)CC1, CO[NH+]1CCN(C(C)(C)C)CC1, 224.5